**Geometry (calculated, gas phase, Å, at the energy minimum)**

32
C15H14O2S
C 0.7641 4.1511 1.0573
C -3.1563 -3.3357 -1.6626
O 2.9255 -1.5621 -0.5454
C 0.6682 2.8828 0.4981
H -0.0925 5.5578 2.4363
H 4.9319 -1.7126 -0.5030
H -2.0763 1.7764 2.1416
H -2.5817 -3.2441 -2.5812
C -0.6669 -1.8914 -0.8600
H -2.6566 -4.0088 -0.9701
C 4.1000 -2.3370 -0.8070
H 1.3815 2.5712 -0.2528
C 1.7763 -2.1775 -0.8622
H 1.6662 0.3142 0.2483
C -1.1924 3.7139 2.3833
C -0.3598 2.0138 0.8728
H -2.6008 0.6939 0.1565
C -0.1662 4.5712 2.0018
C -0.4603 0.6648 0.2739
H -1.9152 4.0288 3.1228
S -3.4481 -1.7290 -0.9166
C 0.5813 -1.3440 -0.5616
H 4.0790 -3.2585 -0.2316
H 4.1654 -2.5792 -1.8643
H -4.1412 -3.7322 -1.8959
C -1.2881 2.4456 1.8238
C -1.7037 0.1161 -0.0278
C 0.6919 -0.0794 0.0016
C -1.8176 -1.1600 -0.5906
H 1.5606 4.8135 0.7492
H -0.6976 -2.8776 -1.2962
O 1.7295 -3.2857 -1.3386
SMILES: COC(=O)c1cc(SC)cc(-c2ccccc2)c1

26
C11H13NO
N -2.0194 -3.8848 0.4572
C -0.5659 -1.7391 0.3469
C 3.3006 -1.6661 1.9312
H -1.8972 0.8461 -2.5708
H 1.6113 1.4158 0.1937
H -0.2338 1.2786 -2.9647
C 0.7249 -1.7706 0.8909
H 1.0866 -2.6799 1.3428
H 2.7024 -1.9661 2.7928
H -1.4821 2.5286 -2.8902
C 0.9808 0.5372 0.2266
H 4.2948 -1.3850 2.2598
H -2.4276 3.2589 -0.6552
H -1.8753 2.4902 0.8383
C -0.2965 0.5643 -0.3096
H -0.0599 2.5854 -0.8622
C -1.3717 -2.9257 0.4083
H 3.3694 -2.4969 1.2277
C -1.0785 -0.5941 -0.2477
H -2.8924 1.5987 -0.2928
C 1.4956 -0.6188 0.8244
C -1.1266 1.6054 -2.4333
H -2.0787 -0.6119 -0.6561
C -2.0806 2.3231 -0.2181
C -0.8365 1.8222 -0.9494
O 2.7563 -0.5153 1.3096
SMILES: COc1cc(C#N)cc(C(C)C)c1